Computed acidities (gas phase, 298.15 K, from a machine-learned potential, ±2 kJ/mol)

**CC1(C(=O)O)CCSC1**

ion formed: atom; deprotonation enthalpy (kJ/mol)
CC1(C(=O)[O-])CCSC1: O; 1415.8

**C#CCc1ccncn1**

[C-]#CCc1ccncn1: C; 1549.0

**N#CCCCCBr**

N#C[CH-]CCCBr: C; 1538.9

**CCCNS(=O)(=O)c1cccc(NC(C)=O)c1**

CCCNS(=O)(=O)c1cccc([N-]C(C)=O)c1: N; 1407.2
CCC[N-]S(=O)(=O)c1cccc(NC(C)=O)c1: N; 1423.4
[CH2-]C(=O)Nc1cccc(S(=O)(=O)NCCC)c1: C; 1501.3